Calculated reaction enthalpies from bond strengths (gas phase, 298.15 K, bond dissociation enthalpies in kJ/mol, ±3 kJ/mol):

NC(CCc1ccccc1)CC(=O)O + Cl → NC(CCCl)CC(=O)O + c1ccccc1
Broken: C-C in NC(CCc1ccccc1)CC(=O)O 429.4, Cl-H in Cl 431.1
Formed: C-Cl in NC(CCCl)CC(=O)O 351.6, C-H in c1ccccc1 471.0
ΔH = 860.5 - 822.6 = 37.9 kJ/mol